Enthalpies of isomers (calculated, isolated molecules, 298.15 K)

C11H13FN4O (±1.1 kJ/mol):

isomer: ΔH relative to the lowest isomer listed (kJ/mol)
N#Cc1cccc(O[C@H]2C[C@@H](F)C[C@@H]2NN)n1: 0.0
N#Cc1cccc(O[C@H]2C[C@H](F)C[C@H]2NN)n1: 0.1
N#Cc1cccc(O[C@H]2C[C@H](F)C[C@@H]2NN)n1: 1.0
N#Cc1cccc(O[C@H]2C[C@@H](F)C[C@H]2NN)n1: 2.9

C5H10N2O2 (±0.8 kJ/mol):

CC(=O)C/C(CN)=N\O: 0.0
CC(=O)C/C(CN)=N/O: 0.1

C6H13FN2O (±1.9 kJ/mol):

CC(=O)N[C@H](CN)CCF: 0.0
CN(C)CC(=O)NCCF: 46.2
CN(C)COC(=N)CCF: 110.9
CO/C(CCF)=N/CCN: 111.5
CN(C)[C@H]1CN(F)CCO1: 295.2